# Calculated electron affinities of radicals (isolated molecules, 298.15 K, ±0.6 kcal/mol)

radical                        anion                           electron affinity (kcal/mol)
[CH2]S(=O)C(Cc1ccc(Cl)cc1)=NC  [CH2-]S(=O)C(Cc1ccc(Cl)cc1)=NC  51.7